Conformers of CC(C)(C)[C@H](N)/C=C/[C@H]1[C@@H](C(=O)O)CN[C@@]2(CO)CC[C@@H](F)S[C@H]12, computed (gas phase, atoms numbered as in the SMILES, hydrogens last, ±0.4 kJ/mol)

| conformer | shape | ΔE (kJ/mol) |
| --- | --- | --- |
| 1 | C1-C2-C5-N6 -61°; C2-C5-N6-H35 -70°; C2-C5-C7-C8 -120°; C7-C8-C9-C10 107°; C9-C10-C11-O12 80°; C8 on C9 equatorial; C11 on C10 axial; C17 on C16 axial; C19 on C16 equatorial; S23 on C24 equatorial; N15 on C16 equatorial; C17 on C16 axial; F22 on C21 axial; C9 on C24 equatorial; hydrogen bond O18-H···N15 2.12 Å | 0.0 |
| 2 | C1-C2-C5-N6 -179°; C2-C5-N6-H35 -68°; C2-C5-C7-C8 118°; C7-C8-C9-C10 -105°; C9-C10-C11-O12 73°; C8 on C9 equatorial; C11 on C10 axial; C17 on C16 axial; C19 on C16 equatorial; S23 on C24 equatorial; N15 on C16 equatorial; C17 on C16 axial; F22 on C21 axial; C9 on C24 equatorial; hydrogen bond O18-H···N15 2.10 Å | 3.3 |
| 3 | C1-C2-C5-N6 -56°; C2-C5-N6-H35 -176°; C2-C5-C7-C8 -115°; C7-C8-C9-C10 104°; C9-C10-C11-O12 5°; C8 on C9 equatorial; C11 on C10 axial; C17 on C16 axial; C19 on C16 equatorial; S23 on C24 equatorial; N15 on C16 equatorial; C17 on C16 axial; F22 on C21 axial; C9 on C24 equatorial | 24.6 |
| 4 | C1-C2-C5-N6 -57°; C2-C5-N6-H35 -173°; C2-C5-C7-C8 -116°; C7-C8-C9-C10 16°; C9-C10-C11-O12 13°; C8 on C9 equatorial; C11 on C10 axial; C17 on C16 axial; C19 on C16 equatorial; S23 on C24 equatorial; N15 on C16 equatorial; C17 on C16 axial; F22 on C21 axial; C9 on C24 equatorial | 24.7 |
| 5 | C1-C2-C5-N6 -176°; C2-C5-N6-H35 -172°; C2-C5-C7-C8 -124°; C7-C8-C9-C10 -109°; C9-C10-C11-O12 70°; C8 on C9 equatorial; C11 on C10 axial; C17 on C16 axial; C19 on C16 equatorial; S23 on C24 equatorial; N15 on C16 equatorial; C17 on C16 axial; F22 on C21 axial; C9 on C24 equatorial; hydrogen bond O18-H···N15 2.09 Å | 24.9 |